# Enthalpies of isomers, computed (isolated molecules, 298.15 K)

## C11H10N2O5 (±0.3 kcal/mol)

isomer: relative enthalpy (kcal/mol)
- COc1ccc([C@H]2C(=O)NC(=O)[C@H]2[N+](=O)[O-])cc1: 0.7
- COc1ccc([C@H]2C(=O)NC(=O)[C@@H]2[N+](=O)[O-])cc1: 0.0

## C9H19NSi (±0.5 kcal/mol)

- C[Si](C)(C)/C=N/CC1CCC1: 11.5
- C/N=C(\C[Si](C)(C)C)C1CC1: 4.1
- C=CC/C(C[Si](C)(C)C)=N/C: 0.0

## C9H8F2O (±0.2 kcal/mol)

- FCO/C=C/c1ccc(F)cc1: 0.5
- FCO/C=C\c1ccc(F)cc1: 0.0